Computed conformers (gas phase, atoms numbered as in the SMILES, hydrogens last, ±0.1 kcal/mol)

**COc1cccc(SC)c1**

conformer  shape                               energy above the lowest (kcal/mol)
1          C1-O2-C3-C4 -180°; C6-C7-S8-C9 1°   0.00
2          C1-O2-C3-C4 179°; C6-C7-S8-C9 118°  1.15
3          C1-O2-C3-C4 0°; C6-C7-S8-C9 58°     1.30
4          C1-O2-C3-C4 -1°; C6-C7-S8-C9 -105°  1.45

**COc1cccc([Si](C)(C)C)c1**

conformer  shape                                energy above the lowest (kcal/mol)
1          C1-O2-C3-C4 -180°; C6-C7-Si8-C9 0°   0.00
2          C1-O2-C3-C4 180°; C6-C7-Si8-C9 180°  0.05
3          C1-O2-C3-C4 1°; C6-C7-Si8-C9 180°    0.05
4          C1-O2-C3-C4 0°; C6-C7-Si8-C9 13°     0.16

**CP(C)c1cccc(-c2ccco2)c1**

conformer  shape                                 energy above the lowest (kcal/mol)
1          C1-P2-C4-C5 130°; C7-C8-C9-C10 0°     0.00
2          C1-P2-C4-C5 50°; C7-C8-C9-C10 -180°   0.01
3          C1-P2-C4-C5 174°; C7-C8-C9-C10 -3°    0.19
4          C1-P2-C4-C5 180°; C7-C8-C9-C10 -174°  0.22
5          C1-P2-C4-C5 50°; C7-C8-C9-C10 0°      0.30

**CP(C)c1cccc(C(=O)O)c1**

conformer  shape                                                       energy above the lowest (kcal/mol)
1          C1-P2-C4-C5 129°; C7-C8-C9-O10 180°; C8-C9-O11-H22 -180°    0.00
2          C1-P2-C4-C5 130°; C7-C8-C9-O10 0°; C8-C9-O11-H22 -180°      0.07
3          C1-P2-C4-C5 -175°; C7-C8-C9-O10 -179°; C8-C9-O11-H22 -180°  0.09
4          C1-P2-C4-C5 174°; C7-C8-C9-O10 0°; C8-C9-O11-H22 -180°      0.20
5          C1-P2-C4-C5 50°; C7-C8-C9-O10 0°; C8-C9-O11-H22 -180°       0.34

**CP(C)c1cccc(C2CCC2)c1**

conformer  shape                                 energy above the lowest (kcal/mol)
1          C1-P2-C4-C5 -51°; C7-C8-C9-C10 -127°  0.00
2          C1-P2-C4-C5 -129°; C7-C8-C9-C10 53°   0.06
3          C1-P2-C4-C5 129°; C7-C8-C9-C10 127°   0.06
4          C1-P2-C4-C5 -51°; C7-C8-C9-C10 53°    0.12
5          C1-P2-C4-C5 130°; C7-C8-C9-C10 144°   0.16

**CP(C)c1cccc(C=O)c1**

conformer  shape                                energy above the lowest (kcal/mol)
1          C1-P2-C4-C5 -72°; C7-C8-C9-O10 180°  0.00
2          C1-P2-C4-C5 130°; C7-C8-C9-O10 180°  0.04
3          C1-P2-C4-C5 50°; C7-C8-C9-O10 0°     0.16
4          C1-P2-C4-C5 -10°; C7-C8-C9-O10 2°    0.25